Cube of single atoms of F and Li, Li10F8, calculated:

Start (Å):
Li 1.90 0.09 0.01
F 3.77 -0.04 -0.02
Li 3.99 1.61 -0.04
F 4.03 3.57 -0.03
Li 2.41 3.96 0.06
F 0.51 4.02 -0.09
Li 0.06 2.64 0.10
Li 0.03 0.06 2.86
F 2.74 0.04 4.05
F 4.03 0.55 3.99
F 3.98 2.49 4.01
Li 3.54 3.94 3.96
Li 1.55 3.97 4.03
F -0.04 3.75 3.97
Li 0.02 1.88 3.89
Li 3.96 0.06 2.03
F 3.95 4.08 2.10
Li 0.04 4.09 1.99

Relaxed: Li10F8
Energy released: 533 kcal/mol, ±2%

Relaxed positions (Å):
Li (2.46, -0.54, -0.24); F (4.05, 0.08, 0.03); Li (4.28, 1.88, 0.12); F (3.03, 3.03, -0.35); Li (2.48, 4.20, 0.86); F (0.73, 3.71, 0.80); Li (1.35, 2.33, -0.13); Li (0.41, -0.04, 2.00); F (-0.32, 0.59, 3.40); F (4.52, 1.93, 1.93); F (3.63, 3.05, 4.89); Li (4.02, 3.03, 3.21); Li (2.23, 3.94, 4.54); F (0.50, 3.45, 4.28); Li (-0.09, 1.83, 4.49); Li (3.83, 0.31, 1.80); F (2.60, 4.22, 2.67); Li (0.77, 3.76, 2.54)

Heated to 2200 K, 1.5 ps at each temperature: Li9F8 and Li

* * *

Fish of single atoms of C and F, C8F6:

Start (Å):
C 3.95 0.03 0.09
F 1.54 1.29 0.02
C 0.15 1.90 -0.13
C -0.81 1.29 0.08
F -2.03 0.33 0.05
C -3.05 -0.70 -0.02
F -4.04 -1.49 0.00
F -3.91 0.04 0.05
F -3.95 1.36 0.06
C -3.07 0.72 -0.01
C -1.01 -1.24 0.05
C 0.17 -1.93 0.08
F 1.53 -1.21 0.05
C 2.73 -0.62 -0.04

Relaxed: C4F2, CF3 and C3F
Energy released: 1294 kcal/mol, ±2%

Relaxed positions (Å):
C (1.88, 0.69, 0.03); F (2.20, 2.96, -0.65); C (1.40, 1.93, -0.44); C (0.08, 1.83, -0.62); F (-2.56, 0.80, 1.28); C (-2.91, -2.67, -0.42); F (-4.04, -2.82, 0.15); F (-3.99, 0.17, -0.22); F (-3.35, 2.24, -0.13); C (-2.99, 1.00, 0.06); C (-1.72, -2.33, -0.02); C (-0.46, -2.06, 0.04); F (2.51, -1.55, 0.84); C (2.15, -0.42, 0.42)

* * *

Ladder of single atoms of N, N16:

Start (Å):
N (0.01, 1.19, -0.00); N (-0.08, 2.50, -0.02); N (0.01, 3.63, -0.03); N (-0.02, 4.82, -0.03); N (0.04, 6.06, -0.03); N (-0.02, 7.30, -0.08); N (2.69, -0.00, 0.07); N (2.53, 1.19, -0.02); N (2.57, 2.40, -0.04); N (2.60, 3.52, 0.06); N (2.44, 4.87, -0.06); N (2.58, 6.08, -0.05); N (2.47, 7.27, -0.04); N (1.37, 1.33, 0.00); N (1.24, 3.77, -0.03); N (1.26, 6.14, -0.03)

Relaxed: N3, 6 N2 and N
Energy released: 5922 kJ/mol, ±2%

Relaxed positions (Å):
N -0.55 0.43 0.04
N -0.73 0.99 -0.89
N 1.18 3.90 0.54
N -1.57 6.32 0.17
N -3.17 9.36 -0.08
N -4.26 9.23 -0.04
N 2.60 -3.14 0.52
N 1.95 -2.13 0.12
N 4.65 1.77 -0.42
N 4.25 1.89 0.59
N 5.55 6.60 -0.19
N 5.04 7.56 -0.35
N 1.67 7.58 0.15
N 2.55 -1.03 0.03
N 1.09 4.09 -0.53
N 1.43 8.64 0.02

Heated to 2200 K, 1.5 ps at each temperature: 7 N2 and 2 N

* * *

Spider of single atoms of S and Zn, Zn23S16:

Start (Å):
Zn (2.35, 0.05, -0.00); Zn (1.40, 1.84, 0.01); Zn (-0.70, 2.14, -0.01); Zn (-1.97, 0.87, 0.00); Zn (-1.92, -0.85, 0.00); Zn (-0.34, -1.96, -0.02); Zn (1.42, -1.79, -0.01); S (3.95, 1.69, 1.04); S (5.69, 2.41, 1.73); S (7.19, 2.98, 0.03); S (8.37, 3.64, -1.54); Zn (1.64, 4.10, 1.19); Zn (2.32, 5.93, 1.84); Zn (2.89, 7.12, 0.24); Zn (3.52, 8.49, -1.46); S (-1.67, 4.04, 0.97); S (-2.41, 5.75, 1.78); S (-3.01, 7.18, 0.09); S (-3.63, 8.51, -1.54); Zn (-4.16, 1.61, 1.00); Zn (-5.83, 2.30, 1.82); Zn (-7.14, 2.89, 0.14); Zn (-8.58, 3.48, -1.61); S (-4.07, -1.76, 1.05); S (-5.78, -2.31, 1.81); S (-7.11, -3.07, 0.15); S (-8.44, -3.59, -1.42); Zn (-1.65, -4.10, 0.99); Zn (-2.40, -5.71, 1.91); Zn (-2.90, -7.13, 0.17); Zn (-3.45, -8.51, -1.53); S (1.76, -4.08, 1.10); S (2.44, -5.81, 1.73); S (2.98, -7.19, 0.09); S (3.71, -8.39, -1.52); Zn (4.15, -1.70, 1.01); Zn (5.91, -2.39, 1.88); Zn (7.18, -2.99, 0.20); Zn (8.48, -3.54, -1.42)

Relaxed: Zn21S14 and Zn2S2
Energy released: 47.4 eV, ±2%

Heated to 2200 K, 1.5 ps at each temperature: Zn17S15, Zn2S and 4 Zn